# Effects of one substituent (calculated, isolated molecules, 298.15 K, ±0.5 kcal/mol)

## Bond dissociation enthalpy

substituent	molecule	product	bond dissociation enthalpy (kcal/mol)
chloro	C#CCNc1cccc(Cl)c1	C#CC[N]c1cccc(Cl)c1 + [H]	89.9
methyl	C#CCNc1cccc(C)c1	C#CC[N]c1cccc(C)c1 + [H]	88.9
methoxy	C#CCNc1cccc(OC)c1	C#CC[N]c1cccc(OC)c1 + [H]	88.4
aminomethyl	C#CCNc1cccc(CN)c1	C#CC[N]c1cccc(CN)c1 + [H]	89.0
amino	C#CCNc1cccc(N)c1	C#CC[N]c1cccc(N)c1 + [H]	88.9

## Deprotonation enthalpy

substituent	molecule	product	deprotonation enthalpy (kcal/mol)
nitro	CSCOC(=O)NC[N+](=O)[O-]	CSCOC(=O)N[CH-][N+](=O)[O-]	343.4
formyl	CSCOC(=O)NCC=O	CSCOC(=O)N[CH-]C=O	349.3
carboxy	CSCOC(=O)NCC(=O)O	CSCOC(=O)N[CH-]C(=O)O	356.5
methoxycarbonyl	COC(=O)CNC(=O)OCSC	COC(=O)[CH-]NC(=O)OCSC	359.7
carbamoyl	CSCOC(=O)NCC(N)=O	CSCOC(=O)N[CH-]C(N)=O	363.2

## Proton affinity

substituent	molecule	product	proton affinity (kcal/mol)
cyclopropyl	O=C(CS)Nc1cccc(C2CC2)c1	[OH+]=C(CS)Nc1cccc(C2CC2)c1	213.5
methylsulfonyl	CS(=O)(=O)c1cccc(NC(=O)CS)c1	CS(=O)(=O)c1cccc(NC(=[OH+])CS)c1	206.3
bromo	O=C(CS)Nc1cccc(Br)c1	[OH+]=C(CS)Nc1cccc(Br)c1	208.3
H	O=C(CS)Nc1ccccc1	[OH+]=C(CS)Nc1ccccc1	211.5
methylthio	CSc1cccc(NC(=O)CS)c1	CSc1cccc(NC(=[OH+])CS)c1	213.3